# Bond dissociation enthalpies (computed, gas phase, 298.15 K, ±0.02 eV)

## NCC1CC(Br)CO1

bond	radicals formed	bond dissociation enthalpy (eV)
N-H	[NH]CC1CC(Br)CO1 + [H]	4.377
C-H	NCC1C[C](Br)CO1 + [H]	4.245
C-H	NCC1[CH]C(Br)CO1 + [H]	4.156
C-H	NC[C]1CC(Br)CO1 + [H]	4.084
C-H	N[CH]C1CC(Br)CO1 + [H]	4.012
C-H	NCC1CC(Br)[CH]O1 + [H]	3.823
C-N	[NH2] + [CH2]C1CC(Br)CO1	3.818
C-C	[CH2]N + BrC1C[CH]OC1	3.509
C-Br	NCC1C[CH]CO1 + [Br]	3.021

## O=C(O)CCC(CO)Oc1ccccc1

bond	radicals formed	bond dissociation enthalpy (eV)
C-H	O=C(O)CCC(CO)Oc1cc[c]cc1 + [H]	4.934
C-H	O=C(O)CCC(CO)Oc1c[c]ccc1 + [H]	4.881
C-H	O=C(O)CCC(CO)Oc1[c]cccc1 + [H]	4.821
O-H	[O]C(=O)CCC(CO)Oc1ccccc1 + [H]	4.771
C-O	O=[C]CCC(CO)Oc1ccccc1 + [OH]	4.770
O-H	[O]CC(CCC(=O)O)Oc1ccccc1 + [H]	4.644
C-O	[O]C(CO)CCC(=O)O + [c]1ccccc1	4.368
C-H	O=C(O)C[CH]C(CO)Oc1ccccc1 + [H]	4.311
C-H	O=C(O)CC[C](CO)Oc1ccccc1 + [H]	4.188
C-H	O=C(O)CCC([CH]O)Oc1ccccc1 + [H]	4.145
C-O	[CH2]C(CCC(=O)O)Oc1ccccc1 + [OH]	4.113
C-H	O=C(O)[CH]CC(CO)Oc1ccccc1 + [H]	4.072
C-C	O=[C]O + [CH2]CC(CO)Oc1ccccc1	4.038
C-C	[CH2]CC(=O)O + OC[CH]Oc1ccccc1	3.825
C-C	[CH2]C(=O)O + [CH2]C(CO)Oc1ccccc1	3.749
C-C	O=C(O)CC[CH]Oc1ccccc1 + [CH2]O	3.688
C-O	O=C(O)CC[CH]CO + [O]c1ccccc1	2.962

## C=Cc1ncc(Cl)cn1

bond	radicals formed	bond dissociation enthalpy (eV)
C-C	[CH]=C + Clc1cn[c]nc1	5.028
C-H	[CH]=Cc1ncc(Cl)cn1 + [H]	4.882
C-H	C=[C]c1ncc(Cl)cn1 + [H]	4.882
C-H	C=Cc1n[c]c(Cl)cn1 + [H]	4.651
C-Cl	C=Cc1nc[c]cn1 + [Cl]	4.210

## C#CCC(N)CN

bond	radicals formed	bond dissociation enthalpy (eV)
C-H	[C]#CCC(N)CN + [H]	5.773
C-C	[C]#C + [CH2]C(N)CN	5.473
N-H	C#CCC([NH])CN + [H]	4.367
N-H	C#CCC(N)C[NH] + [H]	4.320
C-H	C#CCC(N)[CH]N + [H]	3.951
C-H	C#CC[C](N)CN + [H]	3.939
C-H	C#C[CH]C(N)CN + [H]	3.897
C-N	C#CC[CH]CN + [NH2]	3.862
C-N	C#CCC([CH2])N + [NH2]	3.778
C-C	C#CC[CH]N + [CH2]N	3.354
C-C	C#C[CH2] + N[CH]CN	3.120